Effects of one substituent, computed (gas phase, 298.15 K, machine-learned potential, ±2 kJ/mol)

**Bond dissociation enthalpy**

| substituent | molecule | product | bond dissociation enthalpy (kJ/mol) |
| --- | --- | --- | --- |
| dihydroxyboryl | OCC(CB(O)O)c1ccco1 | [CH2]O + OB(O)C[CH]c1ccco1 | 291.1 |
| H | CC(CO)c1ccco1 | C[CH]c1ccco1 + [CH2]O | 301.5 |
| 4-nitrophenyl | O=[N+]([O-])c1ccc(CC(CO)c2ccco2)cc1 | O=[N+]([O-])c1ccc(C[CH]c2ccco2)cc1 + [CH2]O | 303.7 |
| acetoxy | CC(=O)OCC(CO)c1ccco1 | CC(=O)OC[CH]c1ccco1 + [CH2]O | 307.2 |
| 2-furyl | OCC(Cc1ccco1)c1ccco1 | [CH2]O + [CH](Cc1ccco1)c1ccco1 | 307.4 |
| hydroxy | OCC(CO)c1ccco1 | [CH2]O + OC[CH]c1ccco1 | 308.6 |
| methoxy | COCC(CO)c1ccco1 | COC[CH]c1ccco1 + [CH2]O | 309.0 |

**Deprotonation enthalpy**

| substituent | molecule | product | deprotonation enthalpy (kJ/mol) |
| --- | --- | --- | --- |
| formyl | O=CCC[N+](=O)[O-] | O=CC[CH-][N+](=O)[O-] | 1450.7 |
| acetoxy | CC(=O)OCC[N+](=O)[O-] | CC(=O)OC[CH-][N+](=O)[O-] | 1453.8 |
| acetyl | CC(=O)CC[N+](=O)[O-] | CC(=O)C[CH-][N+](=O)[O-] | 1454.4 |
| chloro | O=[N+]([O-])CCCl | O=[N+]([O-])[CH-]CCl | 1454.8 |
| ethynyl | C#CCC[N+](=O)[O-] | C#CC[CH-][N+](=O)[O-] | 1468.8 |
| propargyl | C#CCCC[N+](=O)[O-] | C#CCC[CH-][N+](=O)[O-] | 1470.2 |
| benzyl | O=[N+]([O-])CCCc1ccccc1 | O=[N+]([O-])[CH-]CCc1ccccc1 | 1474.5 |
| 4-aminophenyl | Nc1ccc(CC[N+](=O)[O-])cc1 | Nc1ccc(C[CH-][N+](=O)[O-])cc1 | 1480.3 |
| H | CC[N+](=O)[O-] | C[CH-][N+](=O)[O-] | 1493.6 |

| substituent | molecule | product | deprotonation enthalpy (kJ/mol) |
| --- | --- | --- | --- |
| carboxy | NC(=O)CC(=S)C(=O)O | NC(=O)[CH-]C(=S)C(=O)O | 1320.8 |
| H | NC(=O)CC=S | NC(=O)[CH-]C=S | 1350.4 |
| phenyl | NC(=O)CC(=S)c1ccccc1 | NC(=O)[CH-]C(=S)c1ccccc1 | 1357.3 |
| ethyl | CCC(=S)CC(N)=O | CCC(=S)[CH-]C(N)=O | 1362.6 |
| phenoxy | NC(=O)CC(=S)Oc1ccccc1 | NC(=O)[CH-]C(=S)Oc1ccccc1 | 1366.7 |
| chloro | NC(=O)CC(=S)Cl | NC(=O)[CH-]C(=S)Cl | 1372.7 |
| methoxy | COC(=S)CC(N)=O | COC(=S)[CH-]C(N)=O | 1395.8 |